Vibrations of COC(=O)c1cncc2nccnc12, C9H7N3O2, calculated (gas phase, harmonic):

Frequencies (harmonic, cm-1): 37, 82, 94, 150, 169, 180, 220, 291, 329, 364, 424, 460, 471, 533, 558, 605, 650, 670, 771, 801, 833, 848, 885, 908, 940, 984, 994, 998, 1033, 1071, 1133, 1184, 1201, 1214, 1237, 1276, 1318, 1344, 1386, 1412, 1425, 1470, 1478, 1496, 1507, 1528, 1610, 1618, 1631, 1779, 3068, 3150, 3168, 3178, 3184, 3184, 3199
Zero-point energy: 405 kJ/mol
Entropy at 298.15 K (vibrations below 60 cm^-1 counted as 60): 438.7 J/(mol K)
Rotational constants (GHz): 1.197, 0.588, 0.413